Calculated vibrations (isolated molecules, harmonic)

C/C(=C/C1CC1)c1ccc(C)cc1, C13H16:

Frequencies (harmonic, cm-1): 22, 33, 56, 76, 135, 151, 189, 200, 234, 301, 331, 351, 415, 428, 457, 490, 563, 585, 653, 684, 736, 782, 820, 831, 834, 855, 864, 884, 924, 961, 968, 987, 1007, 1039, 1044, 1050, 1064, 1066, 1074, 1089, 1132, 1140, 1190, 1204, 1206, 1223, 1244, 1269, 1305, 1338, 1360, 1416, 1417, 1421, 1435, 1473, 1486, 1496, 1500, 1500, 1512, 1555, 1611, 1662, 1707, 3029, 3037, 3090, 3103, 3120, 3124, 3125, 3141, 3146, 3167, 3168, 3187, 3188, 3190, 3228, 3242
Zero-point energy: 660 kJ/mol
Entropy at 298.15 K (vibrations below 60 cm^-1 counted as 60): 476.9 J/(mol K)
Rotational constants (GHz): 1.364, 0.455, 0.374

O=S(=O)(c1ccc[nH]1)c1ncn[nH]1, C6H6N4O2S:

Frequencies (harmonic, cm-1): 44, 51, 58, 148, 169, 189, 310, 340, 349, 368, 473, 547, 573, 615, 624, 637, 683, 704, 734, 757, 845, 895, 904, 908, 956, 972, 1031, 1050, 1099, 1121, 1142, 1171, 1204, 1264, 1270, 1287, 1304, 1391, 1400, 1423, 1472, 1481, 1483, 1540, 1573, 3258, 3270, 3280, 3281, 3652, 3654
Zero-point energy: 353 kJ/mol
Entropy at 298.15 K (vibrations below 60 cm^-1 counted as 60): 435.7 J/(mol K)
Rotational constants (GHz): 1.294, 0.559, 0.500

FC(F)C(F)(F)c1ccccc1, C8H6F4:

Frequencies (harmonic, cm-1): 35, 80, 88, 194, 224, 224, 331, 368, 391, 408, 467, 555, 559, 599, 625, 680, 710, 740, 799, 861, 944, 993, 1012, 1019, 1046, 1091, 1097, 1140, 1150, 1172, 1180, 1204, 1214, 1332, 1339, 1359, 1383, 1424, 1487, 1538, 1638, 1659, 3115, 3188, 3199, 3207, 3217, 3219
Zero-point energy: 332 kJ/mol
Entropy at 298.15 K (vibrations below 60 cm^-1 counted as 60): 415.3 J/(mol K)
Rotational constants (GHz): 1.527, 0.693, 0.668

CC(=O)N(CCO)c1ccc2ncncc2c1, C12H13N3O2:

Frequencies (harmonic, cm-1): 28, 44, 63, 97, 126, 128, 154, 163, 175, 226, 289, 335, 344, 394, 412, 430, 463, 483, 489, 531, 548, 589, 596, 625, 657, 676, 694, 794, 803, 853, 865, 880, 908, 924, 954, 956, 996, 996, 1010, 1018, 1060, 1091, 1105, 1115, 1139, 1156, 1204, 1222, 1262, 1273, 1285, 1315, 1358, 1371, 1389, 1394, 1406, 1409, 1431, 1456, 1458, 1464, 1476, 1480, 1495, 1525, 1534, 1609, 1622, 1671, 1712, 3016, 3059, 3062, 3078, 3131, 3135, 3153, 3170, 3175, 3189, 3195, 3214, 3746
Zero-point energy: 631 kJ/mol
Entropy at 298.15 K (vibrations below 60 cm^-1 counted as 60): 510.8 J/(mol K)
Rotational constants (GHz): 0.973, 0.281, 0.266

C=C[C@H](S)S/C=C\CC#N, C7H9NS2:

Frequencies (harmonic, cm-1): 20, 44, 63, 90, 112, 162, 194, 198, 256, 289, 296, 356, 398, 417, 518, 580, 637, 695, 706, 777, 816, 934, 938, 943, 958, 966, 974, 1009, 1047, 1148, 1208, 1216, 1251, 1270, 1315, 1318, 1383, 1457, 1469, 1656, 1680, 2300, 2693, 3043, 3083, 3086, 3148, 3166, 3169, 3190, 3244
Zero-point energy: 370 kJ/mol
Entropy at 298.15 K (vibrations below 60 cm^-1 counted as 60): 464.9 J/(mol K)
Rotational constants (GHz): 1.958, 0.398, 0.353